**Electron affinities of radicals (computed, gas phase, 298.15 K, ±1.9 kJ/mol)**

radical	anion	electron affinity (kJ/mol)
CC(C)C1=NC=N[N]1	CC(C)c1ncn[n-]1	315.4
CC(C)C1=N[N]N=N1	CC(C)c1nn[n-]n1	376.7
CC(C)C1=NN=C[N]1	CC(C)c1nnc[n-]1	315.5
CC(C)c1nnsc1[S]	CC(C)c1nnsc1[S-]	296.0